Tautomers, computed (gas phase, 298.15 K, from a machine-learned potential, ±0.6 kcal/mol)

tautomer A	tautomer B	ΔH (A to B) (kcal/mol)	ΔG (A to B) (kcal/mol)
CCCOC(O)=C(N)c1ccccc1	CCCOC(=O)C(N)c1ccccc1	-22.8	-22.3
CCCOC(O)C(=N)c1ccccc1	CCCOC(=O)C(N)c1ccccc1	-18.6	-18.3
COCCOC(S)=Cc1ccco1	COCCOC(=S)Cc1ccco1	-10.7	-9.7
C=C(O)OC(CCOC)P(C)C	COCCC(OC(C)=O)P(C)C	-25.6	-27.5
NC(Br)=C(O)OC=[N+]([O-])O	NC(Br)C(=O)OC[N+](=O)[O-]	-42.1	-41.9
N=C(Br)C(O)OC=[N+]([O-])O	NC(Br)C(=O)OC[N+](=O)[O-]	-32.0	-32.1
N=C(Br)C(O)OC[N+](=O)[O-]	NC(Br)C(=O)OC[N+](=O)[O-]	-17.9	-18.2
NC(Br)=C(O)OC[N+](=O)[O-]	NC(Br)C(=O)OC[N+](=O)[O-]	-24.7	-25.0
C=C(O)OC(CF)c1ccccc1	CC(=O)OC(CF)c1ccccc1	-26.9	-27.6
[N-]=[N+]=CC(O)=Cc1ccc(Cl)cc1	[N-]=[N+]=CC(=O)Cc1ccc(Cl)cc1	-11.7	-11.4
CP(C)C1CCCCC(=C(O)O)C1=[N+]([O-])O	CP(C)C1CCCCC(C(=O)O)C1[N+](=O)[O-]	-26.4	-26.6
CP(C)C1CCCCC(C(=O)O)C1=[N+]([O-])O	CP(C)C1CCCCC(C(=O)O)C1[N+](=O)[O-]	-9.3	-9.0
CP(C)C1CCCCC(=C(O)O)C1[N+](=O)[O-]	CP(C)C1CCCCC(C(=O)O)C1[N+](=O)[O-]	-17.5	-17.6
CS(=O)(=O)N1CCC(Cc2ccccc2)C=C1O	CS(=O)(=O)N1CCC(Cc2ccccc2)CC1=O	-13.5	-14.6